Electron affinities of radicals (computed, isolated molecules, 298.15 K, machine-learned potential, ±0.02 eV)

| radical | anion | electron affinity (eV) |
| --- | --- | --- |
| COC(=O)C(C)(C)[CH]S(C)(=O)=O | COC(=O)C(C)(C)[CH-]S(C)(=O)=O | 2.211 |
| [CH2]S(=O)(=O)CC(C)(C)C(=O)OC | [CH2-]S(=O)(=O)CC(C)(C)C(=O)OC | 2.353 |
| N#C[CH]C(O)S | N#C[CH-]C(O)S | 2.195 |
| N#CCC(O)[S] | N#CCC(O)[S-] | 3.039 |
| [CH2]S(=O)(=O)C1CCCC1=O | [CH2-]S(=O)(=O)C1CCCC1=O | 2.472 |
| CS(=O)(=O)[C]1CCCC1=O | CS(=O)(=O)[C-]1CCCC1=O | 2.883 |
| CS(=O)(=O)C1CC[CH]C1=O | CS(=O)(=O)C1CC[CH-]C1=O | 2.362 |
| [N-]=[N+]=CC(=O)[CH]CN | [N-]=[N+]=CC(=O)[CH-]CN | 2.118 |
| [N-]=[N+]=CC(=O)CC[NH] | [N-]=[N+]=CC(=O)CC[NH-] | 1.158 |